**Computed geometry and vibrations (gas phase, Å, at the energy minimum)**

**C=C[C@@H]1CCN(O)C1, C6H11NO**

Frequencies (harmonic, cm-1): 47, 91, 174, 267, 286, 309, 390, 435, 478, 655, 679, 710, 805, 836, 866, 933, 950, 963, 982, 1007, 1021, 1035, 1077, 1120, 1181, 1242, 1249, 1266, 1294, 1317, 1320, 1330, 1338, 1351, 1378, 1465, 1480, 1490, 1506, 1692, 3049, 3064, 3072, 3080, 3122, 3126, 3143, 3146, 3147, 3237, 3846
Zero-point energy: 437 kJ/mol
Entropy at 298.15 K (vibrations below 60 cm^-1 counted as 60): 370.7 J/(mol K)
Rotational constants (GHz): 4.404, 1.314, 1.202

19
C6H11NO
H 1.3649 -0.9290 1.8256
H 1.1645 -0.2379 -1.7703
O 0.2138 -2.3623 -0.8581
C -0.6199 -0.4511 1.0603
H 0.3530 -2.3646 1.6223
C 0.5903 -1.3884 1.2111
H -1.0927 0.0304 -1.0042
H 0.2955 2.2147 0.6484
H 1.8225 0.4029 -0.2551
N 1.1710 -1.5481 -0.1271
C -1.1408 2.6336 -0.8115
H -1.1097 3.7024 -0.6582
C 1.0287 -0.2058 -0.6935
H -0.7091 0.2243 1.9103
H -1.8198 2.2565 -1.5648
H -1.5457 -1.0157 0.9852
C -0.3757 1.8050 -0.1021
C -0.3543 0.3207 -0.2579
H 0.7634 -3.0878 -1.1603

**CN(C)[C@@H](C=O)[C@@H]1CC[C@@H]2S[C@@H](C(C)(C)N(C)C)N[C@@H]2N1, C15H30N4OS**

Frequencies (harmonic, cm-1): 25, 33, 48, 69, 78, 81, 102, 117, 139, 177, 200, 208, 226, 228, 236, 238, 263, 267, 270, 276, 285, 293, 297, 324, 331, 355, 384, 390, 404, 423, 445, 463, 473, 476, 493, 524, 559, 598, 620, 659, 697, 717, 748, 768, 787, 824, 849, 888, 907, 924, 932, 944, 961, 995, 997, 1007, 1020, 1023, 1045, 1057, 1071, 1081, 1084, 1093, 1118, 1121, 1129, 1136, 1160, 1169, 1172, 1184, 1190, 1199, 1206, 1221, 1228, 1242, 1249, 1266, 1296, 1305, 1317, 1334, 1338, 1342, 1347, 1356, 1370, 1372, 1383, 1392, 1397, 1404, 1407, 1413, 1440, 1447, 1452, 1475, 1476, 1479, 1487, 1489, 1493, 1495, 1497, 1498, 1505, 1512, 1513, 1518, 1524, 1525, 1528, 1534, 1769, 2908, 2944, 2950, 2956, 2972, 2988, 2991, 2996, 3018, 3031, 3046, 3048, 3050, 3065, 3067, 3076, 3078, 3083, 3086, 3108, 3108, 3111, 3112, 3113, 3127, 3136, 3143, 3149, 3498, 3508
Zero-point energy: 1193 kJ/mol
Entropy at 298.15 K (vibrations below 60 cm^-1 counted as 60): 649.9 J/(mol K)
Rotational constants (GHz): 0.478, 0.176, 0.169

51
C15H30N4OS
C -0.2112 -2.1179 2.8243
H 0.9796 -0.0539 5.1296
C -0.0547 1.5903 3.5895
H 1.8548 -0.1043 -1.8415
H -0.3362 -2.1161 1.7449
H 1.6473 -1.6955 -4.7462
N -0.9342 1.6493 0.7688
H -2.0977 -1.1441 -4.5002
H -0.7332 2.8695 -0.9033
S 1.5025 0.7076 0.9461
H -0.4500 2.4596 3.0690
C -0.2645 0.4814 1.3463
H -1.5918 0.8730 -1.7075
N 0.0864 -1.6515 -3.3632
C 0.4480 -0.9191 4.7469
H 1.0458 -1.8025 4.9658
C 1.6390 0.8217 -2.3728
H -0.4259 1.6023 4.6134
H 2.2284 0.8346 -3.2917
N -0.6101 0.8174 -1.4615
H -0.0451 1.8022 -3.2559
H 0.3284 -1.7682 -1.2393
H -0.5843 -0.4296 0.8381
H -2.5423 1.0977 2.8768
H -1.9256 1.4594 0.6697
C -0.3419 1.9138 -0.5282
H -2.2333 -0.1189 4.1076
C 0.1565 0.8665 -2.7050
H -0.5025 -1.0190 5.2932
H 0.5303 -2.8780 3.0666
H 1.8688 2.9323 -2.0400
H 0.2077 -0.0470 -4.6210
O -2.5039 0.6543 -3.6806
C -0.2939 -2.1545 -2.0547
C 2.0126 1.9984 -1.4874
H 1.0310 1.6572 3.5991
C -0.5144 0.3351 2.8564
H 2.2066 -1.7948 -3.0674
N 0.2770 -0.8333 3.3057
H -1.3264 -1.8840 -1.8364
H 1.2961 2.9997 0.2783
H 1.4125 -3.1790 -3.8224
H -2.4433 -0.6098 2.4237
C 1.1457 2.0525 -0.2376
H -0.2192 -3.2424 -2.0715
C -0.2590 -0.2729 -3.6527
H 3.0657 1.9550 -1.2066
C -1.7478 -0.2446 -3.9646
C 1.4098 -2.0904 -3.7593
H -1.1635 -2.4186 3.2845
C -2.0246 0.1591 3.0743

**CN(C)[C@@H](C=O)[C@@H]1CC[C@@H]2S[C@@H](C(C)(C)N(C)C)N[C@H]2N1, C15H30N4OS**

Frequencies (harmonic, cm-1): 25, 37, 51, 69, 75, 80, 89, 125, 154, 175, 204, 211, 219, 224, 236, 240, 248, 257, 266, 278, 289, 295, 317, 325, 348, 367, 378, 387, 400, 423, 436, 455, 461, 477, 488, 521, 546, 559, 584, 648, 690, 699, 761, 776, 813, 821, 858, 874, 895, 921, 936, 941, 977, 982, 999, 1004, 1017, 1025, 1059, 1072, 1082, 1085, 1092, 1117, 1119, 1122, 1129, 1134, 1159, 1168, 1177, 1190, 1191, 1194, 1215, 1218, 1225, 1228, 1258, 1272, 1291, 1305, 1313, 1323, 1328, 1336, 1340, 1362, 1376, 1379, 1392, 1399, 1401, 1412, 1416, 1425, 1446, 1451, 1463, 1471, 1479, 1481, 1490, 1492, 1493, 1495, 1496, 1500, 1504, 1507, 1513, 1517, 1519, 1523, 1530, 1533, 1772, 2945, 2946, 2946, 2957, 2963, 2966, 3028, 3036, 3038, 3045, 3049, 3052, 3067, 3072, 3078, 3081, 3088, 3091, 3092, 3113, 3116, 3116, 3118, 3122, 3127, 3138, 3140, 3145, 3487, 3541
Zero-point energy: 1194 kJ/mol
Entropy at 298.15 K (vibrations below 60 cm^-1 counted as 60): 651.5 J/(mol K)
Rotational constants (GHz): 0.635, 0.143, 0.131

51
C15H30N4OS
N 1.1392 3.5909 1.3071
H 1.0324 2.6054 -0.6011
H -0.6393 -2.1206 -4.2543
O 0.1316 3.6751 4.4172
H 0.7852 0.5010 0.5705
S 0.0686 -2.2275 0.6917
H -0.4498 -4.4156 -3.8318
H -2.0281 -3.2136 -0.9299
H -0.5390 1.2545 4.2467
C 0.1707 4.6403 1.0560
H -0.4298 -1.1780 3.6115
H -1.1544 -4.9264 -2.2818
H 0.6617 5.4521 0.5210
C -0.4820 -2.2374 -2.0942
C -0.8751 0.9103 3.2703
H 2.2827 -4.1663 -2.3471
H 1.1078 -1.1229 -1.1728
H -2.5408 -1.7058 -1.6977
C -0.6754 2.0317 2.2416
H 1.7458 -3.1194 -3.6689
H -2.3637 -3.1405 -2.6734
H -1.9475 0.7238 3.3512
C -0.3982 -1.4644 -3.4169
C 0.9890 3.3616 3.6278
C -0.2389 -4.6046 -2.7682
C 0.0637 -1.3484 -0.9665
C 1.7034 -3.2748 -2.5819
N 0.3483 -3.4643 -2.0836
H 2.0380 3.6744 3.7683
N -0.6190 -0.0782 -0.8101
N -1.0475 1.5436 0.9059
H -1.1040 -0.6360 -3.4170
C -0.6524 -0.7698 1.4917
H -0.6910 4.3187 0.4536
C 0.7485 2.6175 2.3207
H 2.1908 -2.4330 -2.0978
H 1.4938 1.8178 2.2845
C 1.7422 3.0732 0.0949
H 0.5962 -1.0498 -3.5777
H 2.2304 3.8937 -0.4312
H 0.9058 -0.3024 2.8860
H -1.3684 2.8352 2.4921
H -1.7414 -0.8676 1.5005
H 2.5033 2.3377 0.3507
C -0.3071 0.3628 0.5352
H -0.9016 2.2658 0.2131
C -1.9388 -2.6045 -1.8271
H 0.4698 -5.4294 -2.7162
C -0.1826 -0.4037 2.8855
H -0.2083 5.0343 1.9979
H -1.6246 -0.2165 -0.8457

**CN(C)[C@@H](C=O)[C@H]1CC[C@@H]2S[C@@H](C(C)(C)N(C)C)N[C@H]2N1, C15H30N4OS**

Frequencies (harmonic, cm-1): 28, 39, 50, 61, 72, 84, 110, 115, 156, 181, 186, 227, 229, 245, 246, 257, 260, 267, 282, 291, 303, 304, 329, 337, 339, 368, 380, 400, 411, 421, 441, 453, 464, 478, 490, 532, 538, 559, 575, 601, 670, 674, 762, 804, 832, 859, 892, 906, 928, 941, 943, 947, 975, 990, 1005, 1007, 1020, 1028, 1060, 1071, 1072, 1090, 1102, 1120, 1124, 1129, 1149, 1160, 1166, 1171, 1182, 1191, 1193, 1201, 1218, 1235, 1246, 1250, 1260, 1272, 1278, 1298, 1302, 1306, 1329, 1332, 1339, 1351, 1359, 1374, 1380, 1397, 1399, 1413, 1416, 1423, 1444, 1448, 1456, 1464, 1478, 1479, 1486, 1490, 1496, 1496, 1498, 1501, 1502, 1502, 1514, 1515, 1519, 1522, 1523, 1532, 1777, 2913, 2938, 2952, 2953, 2954, 2958, 2967, 2968, 3027, 3035, 3038, 3048, 3052, 3066, 3079, 3083, 3089, 3089, 3093, 3105, 3105, 3123, 3128, 3130, 3132, 3138, 3146, 3152, 3432, 3504
Zero-point energy: 1194 kJ/mol
Entropy at 298.15 K (vibrations below 60 cm^-1 counted as 60): 647.3 J/(mol K)
Rotational constants (GHz): 0.517, 0.143, 0.137

51
C15H30N4OS
C -2.9751 -4.2576 -1.8927
C -0.9481 1.3428 0.6070
H -1.7207 -3.3215 0.6123
H 3.7934 2.0022 -1.4287
C -2.4708 -2.3166 -3.1592
C -2.7072 -2.8362 0.5379
C -2.9797 -2.1447 -0.7868
C -2.4053 -0.7266 -0.7215
H -4.0454 -4.2061 -2.1417
H -2.4724 -4.8649 -2.6424
H -2.0787 -3.0087 -3.9017
H 3.7165 0.3508 -0.8132
N -0.9658 -0.8163 -0.4764
H 4.8866 1.1996 2.3282
H -0.5404 -1.4274 -1.1653
H 1.6407 2.3155 -1.1710
H 1.2530 1.8576 2.6123
H 4.0521 -0.2487 2.8951
H -0.7732 0.7945 1.5372
C -0.3768 0.4999 -0.5296
S 0.0898 2.8187 0.5739
H 2.5068 3.7161 1.6001
C 1.5114 1.8286 -0.2050
N -2.3616 -2.9369 -1.8471
H -0.6129 1.0198 -1.4745
C -3.0742 0.1347 0.3487
O -3.4886 -2.8446 1.4575
H -2.9791 -0.3490 1.3214
H 3.2583 3.9263 0.0195
H -2.8846 2.1119 1.2143
H 2.8159 2.1774 3.3780
N 2.8736 0.9132 1.6544
H -3.5110 -2.0783 -3.4268
H -2.8765 -4.7582 -0.9308
C 4.1841 0.4056 2.0349
C -2.4403 1.5290 0.4081
N 1.0579 0.4724 -0.3895
H -4.1399 0.2111 0.1276
H 4.6311 -0.1804 1.2383
C 3.8954 1.3877 -0.5355
H 1.3118 -0.0425 0.4531
C 3.2332 3.2947 0.9086
H -1.8812 -1.4044 -3.2124
C 2.2158 1.4200 2.8555
H 2.0606 0.5863 3.5396
H -2.6150 2.0720 -0.5245
H 4.9174 1.4950 -0.1769
H -2.6118 -0.2348 -1.6853
H 4.2197 3.3321 1.3721
C 2.8831 1.8600 0.5146
H -4.0717 -2.0712 -0.9120

**O=C(Nc1ccsc1C(F)(F)F)Oc1ccc2ncccc2c1, C15H9F3N2O2S**

Frequencies (harmonic, cm-1): 14, 18, 26, 40, 60, 75, 92, 127, 136, 177, 206, 218, 241, 282, 304, 330, 350, 396, 410, 429, 444, 482, 486, 500, 537, 544, 550, 568, 588, 620, 642, 660, 678, 696, 746, 756, 762, 768, 781, 794, 805, 815, 852, 866, 894, 920, 924, 967, 972, 980, 985, 998, 1040, 1047, 1081, 1127, 1136, 1154, 1159, 1176, 1209, 1235, 1245, 1259, 1273, 1287, 1329, 1358, 1391, 1411, 1452, 1461, 1479, 1504, 1533, 1542, 1615, 1641, 1647, 1678, 1820, 3165, 3183, 3196, 3207, 3209, 3222, 3252, 3274, 3637
Zero-point energy: 575 kJ/mol
Entropy at 298.15 K (vibrations below 60 cm^-1 counted as 60): 594.7 J/(mol K)
Rotational constants (GHz): 0.704, 0.086, 0.081

32
C15H9F3N2O2S
C 0.3736 0.9442 0.6756
N 2.3160 2.3779 4.0427
H -1.3840 -0.1683 -2.3145
C 1.6442 1.9115 2.9526
H 2.1602 3.0513 5.9605
C 0.2005 2.5626 5.1843
C -0.1239 -4.1548 -3.5898
H -1.4629 1.1284 1.7257
H -0.3102 2.8377 6.0954
H 2.3382 0.8446 -0.2092
N -0.7122 -0.8854 -2.1015
C -0.4842 2.0968 4.0956
C -2.3860 -1.1522 -4.6016
H 0.3354 -5.1270 -3.6443
C -0.7043 -2.0367 -2.8854
C 0.0501 -0.6781 -0.9898
O 0.8739 -1.4178 -0.5248
C 0.2370 1.7516 2.9303
C 0.0910 -3.1938 -2.6448
C 1.7747 1.1044 0.6738
O -0.2885 0.5386 -0.4793
C 1.6066 2.6842 5.1049
F -3.2635 -1.6903 -5.4478
C -1.4932 -2.1757 -4.0053
H 3.4659 1.7124 1.8362
F -3.0859 -0.4961 -3.6539
H 0.7699 -3.2871 -1.8163
F -1.7126 -0.2092 -5.2773
S -1.2703 -3.6967 -4.7624
C -0.3898 1.2557 1.7621
H -1.5606 1.9884 4.1105
C 2.3948 1.5789 1.7979

**O=C(O[C@@H]1CNC[C@@H]2CCSCC[C@H]21)c1nccs1, C13H18N2O2S2**

Frequencies (harmonic, cm-1): 21, 32, 39, 62, 73, 91, 142, 165, 189, 199, 219, 248, 286, 309, 311, 348, 370, 394, 420, 431, 467, 491, 502, 534, 553, 604, 616, 650, 668, 711, 748, 766, 772, 780, 810, 836, 854, 894, 897, 906, 915, 924, 941, 964, 1001, 1018, 1034, 1065, 1080, 1081, 1103, 1114, 1119, 1143, 1156, 1181, 1182, 1186, 1196, 1225, 1257, 1263, 1291, 1297, 1305, 1321, 1329, 1337, 1342, 1359, 1360, 1375, 1381, 1386, 1405, 1409, 1413, 1440, 1470, 1477, 1484, 1485, 1496, 1497, 1501, 1533, 1803, 2990, 3003, 3013, 3023, 3029, 3036, 3038, 3050, 3067, 3081, 3083, 3084, 3096, 3100, 3110, 3233, 3261, 3521
Zero-point energy: 801 kJ/mol
Entropy at 298.15 K (vibrations below 60 cm^-1 counted as 60): 562.3 J/(mol K)
Rotational constants (GHz): 0.534, 0.180, 0.145

37
C13H18N2O2S2
H 0.8831 -4.4982 -1.3107
O 0.1027 1.4859 0.3101
S 0.3910 -2.8079 -2.8062
C 0.9202 5.8008 -0.5763
C -0.4403 2.6752 0.6243
H -0.2269 0.9207 2.9191
H 0.8440 -2.4745 1.9043
C -0.7572 -0.5891 -1.4808
H 1.1168 0.0462 2.1810
C -0.5424 0.3219 0.8746
N -0.4318 -1.1537 2.8688
H 1.4806 -2.9880 -0.6606
C 0.2411 -1.0273 -2.5449
H -1.7169 -1.0851 -1.6408
C 1.8954 5.1181 -1.2494
C 0.0271 0.0856 2.2684
H -1.4114 -1.0746 3.1112
N 0.0361 5.0305 0.1216
H -0.6184 -4.2413 0.4347
C 0.6157 -3.4569 -1.1317
H 0.8396 -0.9380 -0.0872
H -1.6147 0.5204 0.9288
C -0.2337 -2.2939 1.9861
H 2.6898 5.5177 -1.8560
C -0.6358 -3.3929 -0.2557
S 1.7088 3.4427 -1.0060
C -0.2527 -0.8456 -0.0548
H -0.9224 0.4819 -1.6140
H 0.8123 6.8733 -0.5628
H -1.4991 -3.5447 -0.9036
H -0.0560 -0.6515 -3.5243
H 1.2232 -0.6084 -2.3190
C 0.3341 3.7690 -0.0169
H -1.9012 -1.9622 0.7096
H -0.6694 -3.1732 2.4614
O -1.4086 2.8354 1.3138
C -0.8227 -2.1181 0.5840